Calculated isomers (gas phase, 298.15 K, from a machine-learned potential, ±0.009 eV)

C13H17NS:

isomer	relative enthalpy (eV)
c1ccc(C[C@@H]2CC[C@H]3SCN[C@H]23)cc1	0.465
c1ccc(C[C@@H]2CC[C@@H]3SCN[C@@H]23)cc1	0.404
c1ccc(C[C@@H]2CC[C@@H]3SCN[C@H]23)cc1	0.065
c1ccc(C[C@@H]2CC[C@H]3SCN[C@@H]23)cc1	0.000

C7H11P:

isomer	relative enthalpy (eV)
C#CC/C=C\P(C)C	0.062
C#CC/C=C/P(C)C	0.000